**Computed reaction enthalpies from bond strengths (gas phase, 298.15 K, bond dissociation enthalpies in kcal/mol, ±0.6 kcal/mol)**

COCOC(=O)c1cccc(S)c1 + hydrogen sulfide, S → methanethiol, CS + O=C(OCO)c1cccc(S)c1: ΔH -8.1 kcal/mol
  broken: C-O in COCOC(=O)c1cccc(S)c1 83.0, S-H in hydrogen sulfide, S 90.9
  formed: C-S in methanethiol, CS 74.4, O-H in O=C(OCO)c1cccc(S)c1 107.6

COC(C)(O)c1ccncc1 + ammonia, N → CON + CC(O)c1ccncc1: ΔH 47.4 kcal/mol
  broken: O-C in COC(C)(O)c1ccncc1 78.3, N-H in ammonia, N 107.2
  formed: O-N in CON 55.3, C-H in CC(O)c1ccncc1 82.8